Acidities of COP(=O)(OC)C1CC(CN)CO1, computed (gas phase, 298.15 K, ±0.02 eV):

{"ion_formed": "COP(=O)(OC)C1CC(C[NH-])CO1", "atom": "N", "deprotonation_enthalpy_ev": 16.815}